## Computed reaction enthalpies from bond strengths (gas phase, 298.15 K, bond dissociation enthalpies in kcal/mol, from a machine-learned potential, ±0.6 kcal/mol)

CC(=O)OC=CCOC(C)=O + chlorine, ClCl -> CC(=O)OCl + CC(=O)OC=CCCl; broken O-C in CC(=O)OC=CCOC(C)=O 72.5, Cl-Cl in chlorine, ClCl 57.8; formed O-Cl in CC(=O)OCl 47.0, C-Cl in CC(=O)OC=CCCl 68.1; ΔH 130.3 - 115.1 = 15.2 kcal/mol